# Reaction energies, calculated (isolated molecules, 298.15 K, ±0.5 to 1.2 kcal/mol)

{"reaction": "Cc1ccc(C=O)o1 + O[N+](=O)[O-] (nitric acid) = Cc1cc([N+](=O)[O-])c(C=O)o1 + O (water)", "type": "nitration of the aromatic ring with nitric acid", "delta_h_kcal_per_mol": -24.0, "gibbs_energy_of_reaction_kcal_per_mol": -22.8}
{"reaction": "Cc1ccc(C=O)o1 + [H][H] (hydrogen) = Cc1ccc(CO)o1", "type": "hydrogenation of the C=O bond", "delta_h_kcal_per_mol": -14.6, "gibbs_energy_of_reaction_kcal_per_mol": -6.4}
{"reaction": "Cc1ccc(C=O)o1 + CO (methanol) = COC(O)c1ccc(C)o1", "type": "addition of methanol to the carbonyl group", "delta_h_kcal_per_mol": -7.3, "gibbs_energy_of_reaction_kcal_per_mol": 5.1}
{"reaction": "Cc1ccc(C=O)o1 + NO (hydroxylamine) = Cc1ccc(C=NO)o1 + O (water)", "type": "oxime formation", "delta_h_kcal_per_mol": -13.4, "gibbs_energy_of_reaction_kcal_per_mol": -11.7}
{"reaction": "Cc1ccc(C=O)o1 + C#N (hydrogen cyanide) = Cc1ccc(C(O)C#N)o1", "type": "addition of hydrogen cyanide to the carbonyl group", "delta_h_kcal_per_mol": -8.4, "gibbs_energy_of_reaction_kcal_per_mol": 2.2}
{"reaction": "Cc1ccc(C=O)o1 + O[N+](=O)[O-] (nitric acid) = Cc1oc(C=O)cc1[N+](=O)[O-] + O (water)", "type": "nitration of the aromatic ring with nitric acid", "delta_h_kcal_per_mol": -26.3, "gibbs_energy_of_reaction_kcal_per_mol": -25.2}
{"reaction": "Cc1ccc(C=O)o1 + O (water) = Cc1ccc(C(O)O)o1", "type": "hydration of the carbonyl group", "delta_h_kcal_per_mol": -2.5, "gibbs_energy_of_reaction_kcal_per_mol": 8.5}
{"reaction": "O=CC(=O)OC(F)(F)F + OO (hydrogen peroxide) = O=C(O)C(=O)OC(F)(F)F + O (water)", "type": "oxidation of the C(=O)-H group with hydrogen peroxide", "delta_h_kcal_per_mol": -85.6, "gibbs_energy_of_reaction_kcal_per_mol": -83.9}
{"reaction": "O=CC(=O)OC(F)(F)F + C (methane) = CC=O (acetaldehyde) + O=COC(F)(F)F", "type": "exchange of groups with methane", "delta_h_kcal_per_mol": -1.5, "gibbs_energy_of_reaction_kcal_per_mol": -3.4}
{"reaction": "O=CC(=O)OC(F)(F)F + O (water) = O=CC(=O)O + OC(F)(F)F", "type": "hydrolysis of the C(=O)-O bond", "delta_h_kcal_per_mol": -9.8, "gibbs_energy_of_reaction_kcal_per_mol": -10.9}
{"reaction": "O=CC(=O)OC(F)(F)F + O (water) = O=C(OC(F)(F)F)C(O)O", "type": "hydration of the carbonyl group", "delta_h_kcal_per_mol": -11.9, "gibbs_energy_of_reaction_kcal_per_mol": -0.6}
{"reaction": "O=CC(=O)OC(F)(F)F + CO (methanol) = COC(O)C(=O)OC(F)(F)F", "type": "addition of methanol to the carbonyl group", "delta_h_kcal_per_mol": -17.2, "gibbs_energy_of_reaction_kcal_per_mol": -4.4}
{"reaction": "O=CC(=O)OC(F)(F)F + C (methane) = C=O (formaldehyde) + CC(=O)OC(F)(F)F", "type": "exchange of groups with methane", "delta_h_kcal_per_mol": -1.7, "gibbs_energy_of_reaction_kcal_per_mol": -3.2}
{"reaction": "O=CC(=O)OC(F)(F)F + NO (hydroxylamine) = O=C(C=NO)OC(F)(F)F + O (water)", "type": "oxime formation", "delta_h_kcal_per_mol": -18.2, "gibbs_energy_of_reaction_kcal_per_mol": -16.5}
{"reaction": "O=CC(=O)OC(F)(F)F + [H][H] (hydrogen) = O=C(CO)OC(F)(F)F", "type": "hydrogenation of the C=O bond", "delta_h_kcal_per_mol": -27.0, "gibbs_energy_of_reaction_kcal_per_mol": -18.4}
{"reaction": "CCC(C)(CC(N)=O)c1ccnn1CNc1cccc(O)c1 + ClCl (chlorine) = CCC(C)(c1ccnn1CNc1cccc(O)c1)C(Cl)C(N)=O + Cl (hydrogen chloride)", "type": "chlorination of a saturated carbon", "delta_h_kcal_per_mol": -26.1, "gibbs_energy_of_reaction_kcal_per_mol": -24.7}
{"reaction": "CCC(C)(CC(N)=O)c1ccnn1CNc1cccc(O)c1 + O[N+](=O)[O-] (nitric acid) = CCC(C)(CC(N)=O)c1ccnn1CNc1ccc([N+](=O)[O-])c(O)c1 + O (water)", "type": "nitration of the aromatic ring with nitric acid", "delta_h_kcal_per_mol": -34.3, "gibbs_energy_of_reaction_kcal_per_mol": -31.9}
{"reaction": "CCC(C)(CC(N)=O)c1ccnn1CNc1cccc(O)c1 + C (methane) = CC(N)=O (acetamide) + CCC(C)(C)c1ccnn1CNc1cccc(O)c1", "type": "exchange of groups with methane", "delta_h_kcal_per_mol": 3.6, "gibbs_energy_of_reaction_kcal_per_mol": -0.4}
{"reaction": "CCC(C)(CC(N)=O)c1ccnn1CNc1cccc(O)c1 + ClCl (chlorine) = CCC(C)(CC(N)=O)c1ccnn1CNc1cc(O)cc(Cl)c1 + Cl (hydrogen chloride)", "type": "chlorination of the aromatic ring", "delta_h_kcal_per_mol": -29.9, "gibbs_energy_of_reaction_kcal_per_mol": -28.4}
{"reaction": "CCC(C)(CC(N)=O)c1ccnn1CNc1cccc(O)c1 + ClCl (chlorine) = CCC(C)(CC(N)=O)c1ccnn1CNc1cc(O)ccc1Cl + Cl (hydrogen chloride)", "type": "chlorination of the aromatic ring", "delta_h_kcal_per_mol": -32.7, "gibbs_energy_of_reaction_kcal_per_mol": -31.6}
{"reaction": "CCC(C)(CC(N)=O)c1ccnn1CNc1cccc(O)c1 + ClCl (chlorine) = CC(Cl)C(C)(CC(N)=O)c1ccnn1CNc1cccc(O)c1 + Cl (hydrogen chloride)", "type": "chlorination of a saturated carbon", "delta_h_kcal_per_mol": -28.9, "gibbs_energy_of_reaction_kcal_per_mol": -27.9}
{"reaction": "CCC(C)(CC(N)=O)c1ccnn1CNc1cccc(O)c1 + O (water) = CCC(C)(CC(=O)O)c1ccnn1CNc1cccc(O)c1 + N (ammonia)", "type": "hydrolysis of the C(=O)-N bond", "delta_h_kcal_per_mol": 3.9, "gibbs_energy_of_reaction_kcal_per_mol": 4.0}
{"reaction": "CCC(C)(CC(N)=O)c1ccnn1CNc1cccc(O)c1 + C (methane) = CCC(C)c1ccnn1CNc1cccc(O)c1 + CCC(N)=O", "type": "exchange of groups with methane", "delta_h_kcal_per_mol": 1.9, "gibbs_energy_of_reaction_kcal_per_mol": -2.8}
{"reaction": "O=C(Cc1ccc(Cl)cc1)Oc1ccccc1 + ClCl (chlorine) = O=C(Cc1ccc(Cl)cc1)Oc1ccc(Cl)cc1 + Cl (hydrogen chloride)", "type": "chlorination of the aromatic ring", "delta_h_kcal_per_mol": -28.7, "gibbs_energy_of_reaction_kcal_per_mol": -28.0}
{"reaction": "O=C(Cc1ccc(Cl)cc1)Oc1ccccc1 + ClCl (chlorine) = O=C(Cc1ccc(Cl)cc1)Oc1ccccc1Cl + Cl (hydrogen chloride)", "type": "chlorination of the aromatic ring", "delta_h_kcal_per_mol": -28.8, "gibbs_energy_of_reaction_kcal_per_mol": -27.8}
{"reaction": "O=C(Cc1ccc(Cl)cc1)Oc1ccccc1 + ClCl (chlorine) = O=C(Oc1ccccc1)C(Cl)c1ccc(Cl)cc1 + Cl (hydrogen chloride)", "type": "chlorination of a saturated carbon", "delta_h_kcal_per_mol": -25.0, "gibbs_energy_of_reaction_kcal_per_mol": -24.4}
{"reaction": "O=C(Cc1ccc(Cl)cc1)Oc1ccccc1 + C (methane) = CCc1ccc(Cl)cc1 + O=COc1ccccc1", "type": "exchange of groups with methane", "delta_h_kcal_per_mol": 8.9, "gibbs_energy_of_reaction_kcal_per_mol": 5.8}
{"reaction": "O=C(Cc1ccc(Cl)cc1)Oc1ccccc1 + O (water) = O=C(O)Cc1ccc(Cl)cc1 + Oc1ccccc1 (phenol)", "type": "hydrolysis of the C(=O)-O bond", "delta_h_kcal_per_mol": -1.4, "gibbs_energy_of_reaction_kcal_per_mol": -3.5}
{"reaction": "O=C(Cc1ccc(Cl)cc1)Oc1ccccc1 + O[N+](=O)[O-] (nitric acid) = O=C(Cc1ccc(Cl)cc1[N+](=O)[O-])Oc1ccccc1 + O (water)", "type": "nitration of the aromatic ring with nitric acid", "delta_h_kcal_per_mol": -28.3, "gibbs_energy_of_reaction_kcal_per_mol": -26.0}
{"reaction": "O=C(Cc1ccc(Cl)cc1)Oc1ccccc1 + C (methane) = CC(=O)Oc1ccccc1 (phenyl acetate) + Cc1ccc(Cl)cc1", "type": "exchange of groups with methane", "delta_h_kcal_per_mol": 1.4, "gibbs_energy_of_reaction_kcal_per_mol": -2.8}
{"reaction": "O=C(Cc1ccc(Cl)cc1)Oc1ccccc1 + O[N+](=O)[O-] (nitric acid) = O=C(Cc1ccc(Cl)c([N+](=O)[O-])c1)Oc1ccccc1 + O (water)", "type": "nitration of the aromatic ring with nitric acid", "delta_h_kcal_per_mol": -22.9, "gibbs_energy_of_reaction_kcal_per_mol": -21.2}
{"reaction": "C=CCCCCCSC + Br (hydrogen bromide) = CSCCCCCC(C)Br", "type": "addition of hydrogen bromide to the C=C bond", "delta_h_kcal_per_mol": -20.0, "gibbs_energy_of_reaction_kcal_per_mol": -8.8}
{"reaction": "C=CCCCCCSC + C (methane) = C=CCCCC + CCSC", "type": "exchange of groups with methane", "delta_h_kcal_per_mol": 2.8, "gibbs_energy_of_reaction_kcal_per_mol": 0.6}
{"reaction": "C=CCCCCCSC + O (water) = CSCCCCCC(C)O", "type": "addition of water to the C=C bond", "delta_h_kcal_per_mol": -11.9, "gibbs_energy_of_reaction_kcal_per_mol": -0.7}
{"reaction": "C=CCCCCCSC + [H][H] (hydrogen) = CCCCCCCSC", "type": "hydrogenation of the C=C bond", "delta_h_kcal_per_mol": -29.5, "gibbs_energy_of_reaction_kcal_per_mol": -20.1}
{"reaction": "C=CCCCCCSC + ClCl (chlorine) = C=CCCCCCSCCl + Cl (hydrogen chloride)", "type": "chlorination of a saturated carbon", "delta_h_kcal_per_mol": -27.5, "gibbs_energy_of_reaction_kcal_per_mol": -26.1}
{"reaction": "C=CCCCCCSC + Cl (hydrogen chloride) = CSCCCCCC(C)Cl", "type": "addition of hydrogen chloride to the C=C bond", "delta_h_kcal_per_mol": -18.2, "gibbs_energy_of_reaction_kcal_per_mol": -7.1}
{"reaction": "C=CCCCCCSC + Cl (hydrogen chloride) = CSCCCCCCCCl", "type": "addition of hydrogen chloride to the C=C bond", "delta_h_kcal_per_mol": -14.6, "gibbs_energy_of_reaction_kcal_per_mol": -3.1}
{"reaction": "C=CCCCCCSC + Br (hydrogen bromide) = CSCCCCCCCBr", "type": "addition of hydrogen bromide to the C=C bond", "delta_h_kcal_per_mol": -17.1, "gibbs_energy_of_reaction_kcal_per_mol": -5.7}
{"reaction": "CC(=O)OCCCCCF + ClCl (chlorine) = CC(=O)OCCCC(Cl)CF + Cl (hydrogen chloride)", "type": "chlorination of a saturated carbon", "delta_h_kcal_per_mol": -29.9, "gibbs_energy_of_reaction_kcal_per_mol": -28.8}
{"reaction": "CC(=O)OCCCCCF + C (methane) = CCCCCF + COC(C)=O (methyl acetate)", "type": "exchange of groups with methane", "delta_h_kcal_per_mol": 5.2, "gibbs_energy_of_reaction_kcal_per_mol": 2.6}
{"reaction": "CC(=O)OCCCCCF + C (methane) = CCCCF + CCOC(C)=O (ethyl acetate)", "type": "exchange of groups with methane", "delta_h_kcal_per_mol": 2.4, "gibbs_energy_of_reaction_kcal_per_mol": -0.1}
{"reaction": "CC(=O)OCCCCCF + O (water) = CC(=O)O (acetic acid) + OCCCCCF", "type": "hydrolysis of the C(=O)-O bond", "delta_h_kcal_per_mol": 4.6, "gibbs_energy_of_reaction_kcal_per_mol": 3.0}
{"reaction": "CC(=O)OCCCCCF + ClCl (chlorine) = O=C(CCl)OCCCCCF + Cl (hydrogen chloride)", "type": "chlorination of a saturated carbon", "delta_h_kcal_per_mol": -23.1, "gibbs_energy_of_reaction_kcal_per_mol": -22.1}
{"reaction": "c1ncc2c(n1)CC1CCOC1CC2 + ClCl (chlorine) = ClC1CC2Cc3ncncc3CCC2O1 + Cl (hydrogen chloride)", "type": "chlorination of a saturated carbon", "delta_h_kcal_per_mol": -34.0, "gibbs_energy_of_reaction_kcal_per_mol": -32.9}
{"reaction": "c1ncc2c(n1)CC1CCOC1CC2 + ClCl (chlorine) = Clc1ncnc2c1CCC1OCCC1C2 + Cl (hydrogen chloride)", "type": "chlorination of the aromatic ring", "delta_h_kcal_per_mol": -30.2, "gibbs_energy_of_reaction_kcal_per_mol": -29.5}
{"reaction": "c1ncc2c(n1)CC1CCOC1CC2 + O[N+](=O)[O-] (nitric acid) = O=[N+]([O-])c1ncc2c(n1)CC1CCOC1CC2 + O (water)", "type": "nitration of the aromatic ring with nitric acid", "delta_h_kcal_per_mol": -25.3, "gibbs_energy_of_reaction_kcal_per_mol": -23.6}
{"reaction": "c1ncc2c(n1)CC1CCOC1CC2 + ClCl (chlorine) = ClC1Cc2cncnc2CC2CCOC12 + Cl (hydrogen chloride)", "type": "chlorination of a saturated carbon", "delta_h_kcal_per_mol": -29.7, "gibbs_energy_of_reaction_kcal_per_mol": -28.8}
{"reaction": "c1ncc2c(n1)CC1CCOC1CC2 + O[N+](=O)[O-] (nitric acid) = O=[N+]([O-])c1ncnc2c1CCC1OCCC1C2 + O (water)", "type": "nitration of the aromatic ring with nitric acid", "delta_h_kcal_per_mol": -25.9, "gibbs_energy_of_reaction_kcal_per_mol": -24.4}
{"reaction": "c1ncc2c(n1)CC1CCOC1CC2 + ClCl (chlorine) = Clc1ncc2c(n1)CC1CCOC1CC2 + Cl (hydrogen chloride)", "type": "chlorination of the aromatic ring", "delta_h_kcal_per_mol": -29.9, "gibbs_energy_of_reaction_kcal_per_mol": -29.0}
{"reaction": "O=[N+]([O-])OCCC1CCC1 + ClCl (chlorine) = O=[N+]([O-])OCCC1CC(Cl)C1 + Cl (hydrogen chloride)", "type": "chlorination of a saturated carbon", "delta_h_kcal_per_mol": -31.9, "gibbs_energy_of_reaction_kcal_per_mol": -31.2}
{"reaction": "O=[N+]([O-])OCCC1CCC1 + C (methane) = CCC1CCC1 (ethylcyclobutane) + CO[N+](=O)[O-] (methyl nitrate)", "type": "exchange of groups with methane", "delta_h_kcal_per_mol": 5.7, "gibbs_energy_of_reaction_kcal_per_mol": 3.6}
{"reaction": "O=[N+]([O-])OCCC1CCC1 + [H][H] (hydrogen) = CCC(C)CCO[N+](=O)[O-]", "type": "opening of the four-membered ring with hydrogen", "delta_h_kcal_per_mol": -34.4, "gibbs_energy_of_reaction_kcal_per_mol": -27.2}
{"reaction": "O=[N+]([O-])OCCC1CCC1 + [H][H] (hydrogen) = CCCCCCO[N+](=O)[O-]", "type": "opening of the four-membered ring with hydrogen", "delta_h_kcal_per_mol": -33.7, "gibbs_energy_of_reaction_kcal_per_mol": -26.8}
{"reaction": "O=[N+]([O-])OCCC1CCC1 + O (water) = OCCC1CCC1 ((2-hydroxyethyl)cyclobutane) + O[N+](=O)[O-] (nitric acid)", "type": "hydrolysis of the nitrate", "delta_h_kcal_per_mol": 6.8, "gibbs_energy_of_reaction_kcal_per_mol": 5.3}
{"reaction": "O=[N+]([O-])OCCC1CCC1 + C (methane) = CC1CCC1 (methylcyclobutane) + CCO[N+](=O)[O-] (ethyl nitrate)", "type": "exchange of groups with methane", "delta_h_kcal_per_mol": 2.8, "gibbs_energy_of_reaction_kcal_per_mol": 0.7}
{"reaction": "O=[N+]([O-])OCCC1CCC1 + ClCl (chlorine) = O=[N+]([O-])OC(Cl)CC1CCC1 + Cl (hydrogen chloride)", "type": "chlorination of a saturated carbon", "delta_h_kcal_per_mol": -29.9, "gibbs_energy_of_reaction_kcal_per_mol": -29.4}